Computed bond lengths and angles (isolated molecules, atoms numbered as in the SMILES, hydrogens last)

O=C(O)[C@@H]1CCCOCC1

bond	length (Å)
O1=C2	1.204
C2-O3	1.353
C2-C4	1.507
C4-C5	1.528
C5-C6	1.524
C6-C7	1.519
C7-O8	1.418
O8-C9	1.412
C9-C10	1.526
C10-C4	1.540

angle	value (degrees)
O1-C2-O3	122.1
O1-C2-C4	126.2
O3-C2-C4	111.7
C2-C4-C5	109.8
C2-C4-C10	108.1
C5-C4-C10	111.9
C4-C5-C6	114.6
C5-C6-C7	115.2
C6-C7-O8	110.5
C7-O8-C9	115.2
O8-C9-C10	114.7
C9-C10-C4	113.1

CC(C)[C@@H](/C=N\O)C(C)(C)[C@@H]1CCO[C@@H](Cn2cnnn2)O1

bond	length (Å)
C1-C2	1.526
C2-C3	1.527
C2-C4	1.552
C4-C5	1.501
C5=N6	1.277
N6-O7	1.410
C4-C8	1.561
C8-C9	1.533
C8-C10	1.531
C8-C11	1.544
C11-C12	1.522
C12-C13	1.525
C13-O14	1.434
O14-C15	1.397
C15-C16	1.512
C16-N17	1.445
N17:C18	1.340
C18:N19	1.313
N19:N20	1.360
N20:N21	1.289
C15-O22	1.401
O22-C11	1.439
N21:N17	1.346

angle	value (degrees)
C1-C2-C3	109.7
C1-C2-C4	115.3
C3-C2-C4	109.7
C2-C4-C5	108.5
C2-C4-C8	116.4
C5-C4-C8	112.9
C4-C5-N6	128.5
C5-N6-O7	112.1
C4-C8-C9	111.0
C4-C8-C10	114.0
C4-C8-C11	109.7
C9-C8-C10	108.0
C9-C8-C11	106.0
C10-C8-C11	107.8

CS[C@@H]1CO[C@@](C(N)=O)([C@H](C)c2cnsc2)C1

bond	length (Å)
C1-S2	1.802
S2-C3	1.798
C3-C4	1.520
C4-O5	1.425
O5-C6	1.434
C6-C7	1.531
C7-N8	1.349
C7=O9	1.218
C6-C10	1.541
C10-C11	1.525
C10-C12	1.505
C12:C13	1.423
C13:N14	1.319
N14:S15	1.646
S15:C16	1.697
C6-C17	1.545
C17-C3	1.527
C16:C12	1.372

angle	value (degrees)
C1-S2-C3	99.5
S2-C3-C4	115.4
S2-C3-C17	111.2
C4-C3-C17	101.1
C3-C4-O5	104.0
C4-O5-C6	108.3
O5-C6-C7	111.0
O5-C6-C10	108.6
O5-C6-C17	106.3
C7-C6-C10	107.7
C7-C6-C17	109.6
C10-C6-C17	113.7
C6-C7-N8	115.3
C6-C7-O9	120.3

CS[C@@H]1CO[C@](C(N)=O)([C@@H](C)c2cnsc2)C1

bond	length (Å)
C1-S2	1.801
S2-C3	1.799
C3-C4	1.522
C4-O5	1.430
O5-C6	1.435
C6-C7	1.536
C7-N8	1.349
C7=O9	1.219
C6-C10	1.543
C10-C11	1.526
C10-C12	1.506
C12:C13	1.423
C13:N14	1.319
N14:S15	1.646
S15:C16	1.697
C6-C17	1.529
C17-C3	1.525
C16:C12	1.371

angle	value (degrees)
C1-S2-C3	99.1
S2-C3-C4	110.5
S2-C3-C17	116.1
C4-C3-C17	101.1
C3-C4-O5	105.5
C4-O5-C6	110.0
O5-C6-C7	110.1
O5-C6-C10	109.4
O5-C6-C17	105.9
C7-C6-C10	107.5
C7-C6-C17	109.0
C10-C6-C17	114.8
C6-C7-N8	115.4
C6-C7-O9	120.4

O/N=C\c1cccc2cc(C[C@@H]3CCCO3)ccc12

bond	length (Å)
O1-N2	1.400
N2=C3	1.281
C3-C4	1.472
C4:C5	1.378
C5:C6	1.410
C6:C7	1.369
C7:C8	1.417
C8:C9	1.415
C9:C10	1.375
C10-C11	1.502
C11-C12	1.530
C12-C13	1.538
C13-C14	1.528
C14-C15	1.518
C15-O16	1.423
C10:C17	1.415
C17:C18	1.373
C18:C19	1.417
C19:C4	1.431
C19:C8	1.420
O16-C12	1.430

angle	value (degrees)
O1-N2-C3	113.0
N2-C3-C4	130.3
C3-C4-C5	121.5
C3-C4-C19	118.7
C5-C4-C19	119.6
C4-C5-C6	121.0
C5-C6-C7	120.4
C6-C7-C8	120.5
C7-C8-C9	120.9
C7-C8-C19	119.4
C9-C8-C19	119.7
C8-C9-C10	121.7
C9-C10-C11	121.0
C9-C10-C17	118.3

NCC/C(C=O)=N/O

bond	length (Å)
N1-C2	1.460
C2-C3	1.526
C3-C4	1.497
C4-C5	1.493
C5=O6	1.211
C4=N7	1.282
N7-O8	1.399

angle	value (degrees)
N1-C2-C3	110.1
C2-C3-C4	111.1
C3-C4-C5	118.6
C3-C4-N7	117.6
C5-C4-N7	123.8
C4-C5-O6	121.4
C4-N7-O8	112.6